**Reaction thermochemistry, calculated (isolated molecules, 298.15 K, ±3 kJ/mol)**

reaction: heat of reaction (kJ/mol), Gibbs energy of reaction (kJ/mol)
- NNC1CCCNC1 + chlorine (ClCl) -> NNC1(Cl)CCCNC1 + hydrogen chloride (Cl): -163.1, -158.8
- NNC1CCCNC1 + chlorine (ClCl) -> NNC1CCC(Cl)NC1 + hydrogen chloride (Cl): -134.8, -132.8